Calculated conformers (isolated molecules, atoms numbered as in the SMILES, hydrogens last, ±0.4 kJ/mol)

COc1ccc(/C=C\C=C\O)cc1:

conformer: shape | energy above the lowest (kJ/mol)
1: C1-O2-C3-C4 0°; C5-C6-C7-C8 141°; C7-C8-C9-C10 177°; C9-C10-O11-H23 -1° | 0.00
2: C1-O2-C3-C4 -179°; C5-C6-C7-C8 141°; C7-C8-C9-C10 176°; C9-C10-O11-H23 -1° | 0.15
3: C1-O2-C3-C4 178°; C5-C6-C7-C8 -143°; C7-C8-C9-C10 -176°; C9-C10-O11-H23 178° | 4.90
4: C1-O2-C3-C4 1°; C5-C6-C7-C8 -144°; C7-C8-C9-C10 -176°; C9-C10-O11-H23 180° | 5.12

FC(F)(F)c1cc(S)ccn1:

1: F1-C2-C5-C6 0°; C6-C7-S8-H13 0° | 0.00
2: F1-C2-C5-C6 119°; C6-C7-S8-H13 177° | 0.45

O=C(O)c1ncccc1Cl:

1: O1-C2-O3-H11 -180°; O1-C2-C4-N5 179°; hydrogen bond O3-H···N5 1.92 Å | 0.00
2: O1-C2-O3-H11 -1°; O1-C2-C4-N5 133° | 13.74
3: O1-C2-O3-H11 0°; O1-C2-C4-N5 0° | 24.33

C=C(C)CC(=O)CCOC:

1: C1-C2-C4-C5 -114°; C2-C4-C5-O6 5°; C4-C5-C7-C8 107°; C5-C7-C8-O9 -62°; C7-C8-O9-C10 177° | 0.00
2: C1-C2-C4-C5 129°; C2-C4-C5-O6 89°; C4-C5-C7-C8 52°; C5-C7-C8-O9 58°; C7-C8-O9-C10 -175° | 2.01
3: C1-C2-C4-C5 111°; C2-C4-C5-O6 -2°; C4-C5-C7-C8 178°; C5-C7-C8-O9 -179°; C7-C8-O9-C10 180° | 2.71
4: C1-C2-C4-C5 -15°; C2-C4-C5-O6 96°; C4-C5-C7-C8 171°; C5-C7-C8-O9 -179°; C7-C8-O9-C10 -178° | 4.69

C=CCc1cc(=O)[nH]c(=O)[nH]1:

1: C1-C2-C3-C4 114°; C2-C3-C4-C5 130° | 0.00
2: C1-C2-C3-C4 -10°; C2-C3-C4-C5 112° | 4.03
3: C1-C2-C3-C4 -116°; C2-C3-C4-C5 15° | 4.91
4: C1-C2-C3-C4 119°; C2-C3-C4-C5 -107° | 7.36

CC(C)c1cccc(S(=O)(=O)NC[N+](=O)[O-])c1:

1: C1-C2-C4-C5 110°; C7-C8-S9-O10 160°; C8-S9-N12-C13 -68°; S9-N12-C13-N14 86°; N12-C13-N14-O15 26° | 0.00
2: C1-C2-C4-C5 67°; C7-C8-S9-O10 23°; C8-S9-N12-C13 -67°; S9-N12-C13-N14 85°; N12-C13-N14-O15 28° | 0.00
3: C1-C2-C4-C5 -120°; C7-C8-S9-O10 155°; C8-S9-N12-C13 65°; S9-N12-C13-N14 -86°; N12-C13-N14-O15 157° | 1.98
4: C1-C2-C4-C5 -117°; C7-C8-S9-O10 34°; C8-S9-N12-C13 -90°; S9-N12-C13-N14 -77°; N12-C13-N14-O15 159° | 11.51
5: C1-C2-C4-C5 122°; C7-C8-S9-O10 145°; C8-S9-N12-C13 90°; S9-N12-C13-N14 78°; N12-C13-N14-O15 23° | 12.10